Calculated positions (Å) and forces (eV/Å, ±0.009), distorted molecules. Atoms in the order of the SMILES, hydrogens last

CO/C=C/C=N/N

Energy above the relaxed shape: 0.712 eV

atom x y z Fx Fy Fz
C1 -2.017 0.262 2.042 -4.286 0.009 -2.377
O2 -1.363 1.393 1.633 1.787 1.094 -0.766
C3 -0.396 1.205 0.690 0.043 -3.268 -0.558
C4 -0.056 -0.028 0.117 -1.490 1.246 0.678
C5 0.955 -0.090 -0.919 0.447 0.371 0.814
N6 1.309 -1.206 -1.455 -2.388 0.894 1.531
N7 2.313 -1.127 -2.270 3.237 -1.225 -3.507
H8 -2.760 0.621 2.756 0.175 -0.328 0.067
H9 -1.447 -0.511 2.429 1.494 -1.272 0.772
H10 -2.646 -0.173 1.115 1.285 0.662 1.901
H11 0.138 2.079 0.409 0.132 0.723 0.045
H12 -0.648 -0.965 0.321 0.908 1.197 -0.150
H13 1.577 0.815 -1.132 -0.678 -0.422 0.075
H14 2.611 -0.270 -2.754 -0.659 0.064 0.811
H15 2.319 -1.876 -2.966 -0.010 0.256 0.663

Bond to hydrogen, length, relaxed length, force on H away from its neighbour:
C1–H8 1.091 1.083 -0.183
C1–H9 1.035 1.091 2.061
C1–H10 1.202 1.091 -2.379
C3–H11 1.062 1.081 0.649
C4–H12 1.127 1.080 -1.499
C5–H13 1.119 1.095 -0.733
N7–H14 1.028 1.015 -0.519
N7–H15 1.022 1.007 -0.639

N#CCCOC(=S)Cc1ccc(N)cc1

Energy above the relaxed shape: 6.671 eV

atom x y z Fx Fy Fz
N1 -2.738 0.081 1.958 3.552 3.770 0.186
C2 -1.889 0.944 2.022 -1.697 -2.606 0.364
C3 -0.696 1.969 2.200 -3.309 -1.592 3.202
C4 0.493 1.261 2.987 -2.675 6.361 3.832
O5 0.878 0.231 2.310 2.551 -2.753 -2.709
C6 1.757 0.528 1.259 -1.146 -4.541 1.611
S7 2.428 1.874 0.965 1.569 3.670 -0.947
C8 2.014 -0.738 0.540 -0.159 -5.024 -0.486
C9 0.873 -1.017 -0.522 21.142 8.085 -4.697
C10 1.157 -0.616 -1.881 3.695 3.390 -2.011
C11 0.256 -0.502 -2.941 0.332 -0.373 5.167
C12 -1.057 -0.696 -2.524 0.220 -3.825 2.397
N13 -1.983 -0.914 -3.426 0.999 2.441 -1.778
C14 -1.292 -1.268 -1.250 1.473 0.616 -0.582
C15 -0.176 -1.430 -0.376 -22.225 -6.834 8.191
H16 -1.202 2.804 2.809 1.162 -0.957 -1.035
H17 -0.516 2.229 1.214 0.977 0.946 -1.659
H18 1.287 2.146 3.168 -1.334 -2.170 -0.539
H19 0.093 1.009 4.048 0.719 -0.058 -1.920
H20 3.001 -0.871 0.030 -0.872 1.046 0.367
H21 2.035 -1.781 1.230 -0.423 3.098 -1.130
H22 2.175 0.005 -2.162 -2.093 -2.081 1.118
H23 0.471 0.016 -3.783 0.892 1.041 -2.651
H24 -1.799 -0.866 -4.355 1.053 0.522 -2.842
H25 -2.819 -1.262 -3.300 -4.865 -2.015 1.710
H26 -2.272 -1.601 -0.976 -0.256 -0.105 0.118
H27 -0.514 -1.632 0.831 0.717 -0.054 -3.280

Bond to hydrogen, length, relaxed length, force on H away from its neighbour:
C3–H16 1.151 1.089 -1.753
C3–H17 1.035 1.089 1.987
C4–H18 1.203 1.088 -2.559
C4–H19 1.162 1.085 -1.989
C8–H20 1.119 1.087 -1.061
C8–H21 1.251 1.090 -3.214
C10–H22 1.225 1.082 -3.050
C11–H23 1.012 1.082 2.929
N13–H24 0.948 1.006 3.015
N13–H25 0.914 1.007 5.451
C14–H26 1.071 1.082 0.297
C15–H27 1.270 1.082 -3.301

CC(=O)/C=C/c1cccc(S(C)(=O)=O)c1

Energy above the relaxed shape: 1.766 eV

atom x y z Fx Fy Fz
C1 -2.079 -0.367 -4.386 0.485 0.608 1.686
C2 -1.158 0.634 -3.673 0.140 -0.883 0.154
O3 -0.633 1.567 -4.234 -0.098 0.283 -0.294
C4 -0.887 0.342 -2.220 3.955 5.956 -2.593
C5 0.036 1.168 -1.602 -2.554 -2.345 0.047
C6 0.380 1.033 -0.189 -0.319 -1.033 -0.783
C7 1.160 1.971 0.365 1.986 4.292 1.934
C8 1.505 1.979 1.744 1.767 2.763 -1.854
C9 1.114 0.955 2.505 2.332 1.237 6.188
C10 0.378 -0.015 2.037 -3.331 -3.065 -4.440
S11 -0.190 -1.368 2.986 -0.326 -2.068 -2.008
C12 1.083 -2.580 2.704 2.734 1.807 4.826
O13 -0.264 -0.950 4.331 0.209 0.278 1.331
O14 -1.314 -2.018 2.354 -0.038 0.955 0.188
C15 -0.003 0.002 0.650 -1.295 -1.897 0.536
H16 -1.608 -1.373 -4.302 -0.691 0.618 -0.105
H17 -2.212 -0.035 -5.392 -0.135 -0.078 -0.639
H18 -3.021 -0.270 -3.803 0.361 -0.661 -0.581
H19 -1.338 -0.427 -1.842 -2.406 -4.281 2.551
H20 0.407 2.002 -2.155 0.342 0.326 -0.297
H21 1.414 2.920 -0.179 -0.069 -1.267 0.219
H22 2.157 2.803 2.199 -1.170 -1.233 -0.949
H23 1.385 0.930 3.641 -0.486 0.105 -2.162
H24 2.092 -2.077 3.124 -2.043 -1.044 -0.952
H25 0.893 -3.400 3.445 -0.066 0.451 -1.155
H26 1.260 -2.810 1.710 -0.245 -0.651 -1.814
H27 -0.685 -0.790 0.215 0.962 0.826 0.968

Bond to hydrogen, length, relaxed length, force on H away from its neighbour:
C1–H16 1.114 1.091 -0.858
C1–H17 1.068 1.085 0.595
C1–H18 1.112 1.092 -0.668
C4–H19 0.968 1.083 5.516
C5–H20 1.067 1.085 0.528
C7–H21 1.123 1.083 -1.192
C8–H22 1.145 1.080 -1.931
C9–H23 1.168 1.080 -2.218
C12–H24 1.203 1.086 -2.482
C12–H25 1.121 1.088 -1.082
C12–H26 1.036 1.086 1.844
C15–H27 1.132 1.079 -1.529